Calculated conformers (gas phase, atoms numbered as in the SMILES, hydrogens last, ±0.004 eV)

CS(=O)(=O)[C@@H]1CN[C@](Cc2ccncn2)(OC(F)(F)F)[C@@H](C=O)C1

conformer: shape, relative energy (eV)
1: C1-S2-C5-C6 -171°; N7-C8-C9-C10 176°; C8-C9-C10-C11 121°; N7-C8-O16-C17 62°; C8-O16-C17-F18 -42°; S2 on C5 equatorial; C9 on C8 equatorial; O16 on C8 axial; C22 on C21 axial, 0.000
2: C1-S2-C5-C6 -63°; N7-C8-C9-C10 -73°; C8-C9-C10-C11 -121°; N7-C8-O16-C17 -169°; C8-O16-C17-F18 -40°; S2 on C5 equatorial; C9 on C8 equatorial; O16 on C8 axial; C22 on C21 axial; hydrogen bond N7-H···N15 2.11 Å, 0.019
3: C1-S2-C5-C6 -66°; N7-C8-C9-C10 -72°; C8-C9-C10-C11 -122°; N7-C8-O16-C17 -170°; C8-O16-C17-F18 -159°; S2 on C5 equatorial; C9 on C8 equatorial; O16 on C8 axial; C22 on C21 axial; hydrogen bond N7-H···N15 2.10 Å, 0.034
4: C1-S2-C5-C6 66°; N7-C8-C9-C10 175°; C8-C9-C10-C11 121°; N7-C8-O16-C17 63°; C8-O16-C17-F18 83°; S2 on C5 equatorial; C9 on C8 equatorial; O16 on C8 axial; C22 on C21 axial, 0.068
5: C1-S2-C5-C6 -170°; N7-C8-C9-C10 -54°; C8-C9-C10-C11 -136°; N7-C8-O16-C17 67°; C8-O16-C17-F18 80°; S2 on C5 equatorial; C9 on C8 equatorial; O16 on C8 axial; C22 on C21 axial; hydrogen bond N7-H···N15 2.06 Å, 0.086

CS(=O)(=O)[C@@H]1CN[C@](Cc2ccncn2)(OC(F)(F)F)[C@H](C=O)C1

1: C1-S2-C5-C6 -168°; N7-C8-C9-C10 55°; C8-C9-C10-C11 92°; N7-C8-O16-C17 72°; C8-O16-C17-F18 80°; S2 on C5 equatorial; C9 on C8 equatorial; O16 on C8 axial; C22 on C21 equatorial, 0.000
2: C1-S2-C5-C6 64°; N7-C8-C9-C10 70°; C8-C9-C10-C11 118°; N7-C8-O16-C17 75°; C8-O16-C17-F18 -46°; S2 on C5 equatorial; C9 on C8 equatorial; O16 on C8 axial; C22 on C21 equatorial; hydrogen bond N7-H···N15 2.09 Å, 0.053
3: C1-S2-C5-C6 -65°; N7-C8-C9-C10 -54°; C8-C9-C10-C11 -144°; N7-C8-O16-C17 63°; C8-O16-C17-F18 -168°; S2 on C5 equatorial; C9 on C8 equatorial; O16 on C8 axial; C22 on C21 equatorial; hydrogen bond N7-H···N15 2.02 Å, 0.060
4: C1-S2-C5-C6 63°; N7-C8-C9-C10 61°; C8-C9-C10-C11 103°; N7-C8-O16-C17 73°; C8-O16-C17-F18 -40°, 0.134

CS(=O)(=O)[C@@H]1CN[C@@H](N)OC1

1: C1-S2-C5-C6 -172°; N7-C8-N9-H20 176°; S2 on C5 equatorial; N9 on C8 equatorial, 0.000
2: C1-S2-C5-C6 62°; N7-C8-N9-H20 176°; S2 on C5 equatorial; N9 on C8 equatorial, 0.034
3: C1-S2-C5-C6 -173°; N7-C8-N9-H20 65°; S2 on C5 equatorial; N9 on C8 equatorial, 0.047
4: C1-S2-C5-C6 60°; N7-C8-N9-H20 63°; S2 on C5 equatorial; N9 on C8 equatorial, 0.073
5: C1-S2-C5-C6 -67°; N7-C8-N9-H20 78°; S2 on C5 equatorial; N9 on C8 equatorial, 0.084

CS(=O)(=O)[C@@H]1CN[C@@H](O)C[C@@H]1S

1: C1-S2-C5-C6 -141°; N7-C8-O9-H21 -66°; C10-C11-S12-H25 -55°; S2 on C5 axial; O9 on C8 axial; S12 on C11 equatorial, 0.000
2: C1-S2-C5-C6 -172°; N7-C8-O9-H21 -47°; C10-C11-S12-H25 66°; S2 on C5 axial; O9 on C8 axial; S12 on C11 equatorial, 0.034
3: C1-S2-C5-C6 -80°; N7-C8-O9-H21 53°; C10-C11-S12-H25 175°; S2 on C5 equatorial; O9 on C8 equatorial; S12 on C11 axial, 0.034
4: C1-S2-C5-C6 174°; N7-C8-O9-H21 -55°; C10-C11-S12-H25 -152°; S2 on C5 equatorial; O9 on C8 equatorial; S12 on C11 axial, 0.063
5: C1-S2-C5-C6 169°; N7-C8-O9-H21 -54°; C10-C11-S12-H25 48°; S2 on C5 equatorial; O9 on C8 equatorial; S12 on C11 axial, 0.108

CS(=O)(=O)[C@@H]1CN[C@H](O)C[C@H]1S

1: C1-S2-C5-C6 -145°; N7-C8-O9-H21 46°; C10-C11-S12-H25 -160°; S2 on C5 equatorial; O9 on C8 axial; S12 on C11 equatorial, 0.000
2: C1-S2-C5-C6 -77°; N7-C8-O9-H21 49°; C10-C11-S12-H25 57°; S2 on C5 axial; O9 on C8 equatorial; S12 on C11 axial; hydrogen bond N7-H···O3 2.21 Å, 0.011
3: C1-S2-C5-C6 78°; N7-C8-O9-H21 50°; C10-C11-S12-H25 159°; S2 on C5 equatorial; O9 on C8 axial; S12 on C11 equatorial, 0.037
4: C1-S2-C5-C6 -171°; N7-C8-O9-H21 50°; C10-C11-S12-H25 -53°; S2 on C5 axial; O9 on C8 equatorial; S12 on C11 axial, 0.047

CS(=O)(=O)[C@@H]1CN[C@@H](OC(F)(F)F)[C@@H](O)C1

1: C1-S2-C5-C6 -173°; N7-C8-O9-C10 -100°; C8-O9-C10-F11 56°; C8-C14-O15-H26 -61°; S2 on C5 equatorial; O9 on C8 equatorial; O15 on C14 axial, 0.000
2: C1-S2-C5-C6 -171°; N7-C8-O9-C10 -137°; C8-O9-C10-F11 -177°; C8-C14-O15-H26 29°; S2 on C5 equatorial; O9 on C8 equatorial; O15 on C14 axial; hydrogen bond O15-H···N7 2.26 Å, 0.045
3: C1-S2-C5-C6 -72°; N7-C8-O9-C10 -91°; C8-O9-C10-F11 55°; C8-C14-O15-H26 -51°, 0.047
4: C1-S2-C5-C6 62°; N7-C8-O9-C10 -100°; C8-O9-C10-F11 176°; C8-C14-O15-H26 -63°; S2 on C5 equatorial; O9 on C8 equatorial; O15 on C14 axial, 0.056